Geometry and vibrations, computed (gas phase, Å, at the energy minimum):

N#Cc1ccc([C@H]2C=C[C@H](CF)C=C2)cc1, C14H12FN

28
N#Cc1ccc([C@H]2C=C[C@H](CF)C=C2)cc1 C14H12FN
C -0.1519 -0.4369 -0.9027
H -4.6540 0.4705 0.0235
F 4.8588 -0.1204 -1.4908
C -3.3157 1.1372 1.5623
H 0.3642 1.5080 -1.8109
C 2.8031 -0.4882 -0.3467
C 0.5504 -1.5606 -0.1936
C -4.3645 1.6647 2.3863
H -1.7562 1.6963 2.9290
H -0.0704 -2.3844 0.1375
C 2.1053 0.6442 -1.0363
H 4.3747 -1.9232 -0.7526
C -1.2736 0.1136 -0.0410
C -1.9858 1.2275 1.9833
C 0.7986 0.6586 -1.2976
H -0.6194 -0.8369 -1.8091
C 3.8872 -1.0776 -1.2380
H 0.0535 0.7864 1.5035
N -5.2114 2.0910 3.0515
C -3.6243 0.5360 0.3432
H 3.4712 -1.3930 -2.1948
C -2.6020 0.0292 -0.4491
H 3.3183 -0.1056 0.5418
H 2.2818 -2.4183 0.5988
H 2.7237 1.4751 -1.3500
C -0.9775 0.7172 1.1828
C 1.8574 -1.5751 0.0661
H -2.8416 -0.4353 -1.3966

Vibrational wavenumbers, cm⁻¹: 21, 23, 57, 93, 116, 134, 154, 208, 258, 288, 312, 386, 407, 437, 459, 498, 524, 549, 571, 580, 624, 653, 699, 739, 766, 785, 840, 854, 854, 878, 922, 952, 974, 991, 994, 1005, 1010, 1040, 1052, 1066, 1121, 1126, 1130, 1188, 1197, 1217, 1222, 1225, 1258, 1263, 1305, 1322, 1346, 1356, 1376, 1406, 1424, 1440, 1450, 1517, 1544, 1613, 1658, 1684, 1732, 2281, 3008, 3009, 3053, 3113, 3151, 3161, 3173, 3181, 3185, 3186, 3208, 3209
Zero-point energy: 585 kJ/mol
Entropy at 298.15 K (vibrations below 60 cm^-1 counted as 60): 490.8 J/(mol K)
Rotational constants (GHz): 1.903, 0.204, 0.200

N#Cc1ccc([C@H]2C=C[C@@H](CN)C=C2)cc1, C14H14N2

30
N#Cc1ccc([C@H]2C=C[C@@H](CN)C=C2)cc1 C14H14N2
C 0.6924 2.9036 -2.3270
H -2.6293 -1.7619 1.3129
H -1.4649 -4.0077 0.8097
C 0.1612 1.4495 -0.0028
C -0.1257 0.6530 1.2558
C 0.5727 3.5642 -1.1053
C -0.5070 -3.4891 0.7477
H 1.9890 0.1038 1.5874
C 0.9894 -0.3126 1.5488
C 0.8046 -1.6144 1.7686
C 0.9660 3.6513 -3.5201
H 0.6344 -2.6956 -0.7420
N 1.1867 4.2569 -4.4823
C -1.6311 -1.3435 1.3875
H 0.2166 3.3465 0.9943
H -0.7299 -2.7257 2.7175
C 0.3086 2.8335 0.0460
H -0.1735 1.3785 2.0763
H -0.9621 -2.5231 -0.9875
H 0.2572 -4.1959 1.0743
H 1.6646 -2.2396 1.9839
C -0.5276 -2.2968 1.7276
H -2.3078 0.5820 0.9148
H 0.1702 -0.2746 -1.2768
C 0.2832 0.8004 -1.2331
H 0.6429 1.0109 -3.3408
H 0.6865 4.6376 -1.0634
C -1.4571 -0.0406 1.1655
C 0.5473 1.5148 -2.3900
N -0.2574 -3.1655 -0.6476

Vibrational wavenumbers, cm⁻¹: 19, 39, 59, 98, 119, 152, 159, 230, 244, 281, 291, 323, 355, 407, 429, 473, 503, 544, 562, 570, 588, 608, 655, 720, 737, 755, 779, 851, 854, 855, 869, 874, 885, 925, 957, 975, 991, 998, 999, 1020, 1034, 1040, 1096, 1124, 1127, 1183, 1196, 1197, 1216, 1220, 1226, 1264, 1267, 1322, 1341, 1356, 1365, 1384, 1398, 1425, 1440, 1449, 1496, 1543, 1612, 1657, 1671, 1682, 1730, 2280, 2985, 2998, 3043, 3089, 3143, 3144, 3168, 3170, 3180, 3186, 3208, 3209, 3491, 3577
Zero-point energy: 650 kJ/mol
Entropy at 298.15 K (vibrations below 60 cm^-1 counted as 60): 495.8 J/(mol K)
Rotational constants (GHz): 1.275, 0.264, 0.239

NC(=O)[C@H]1C=C[C@H](CCO)C=C1, C9H13NO2

25
NC(=O)[C@H]1C=C[C@H](CCO)C=C1 C9H13NO2
H 3.4868 -1.6794 -0.5926
H -4.0793 1.7084 -0.0164
O 2.5741 -1.3574 1.1641
C 0.9548 0.7314 -0.5874
H 1.2571 1.4136 1.4926
H 1.7240 -1.0613 1.4989
C -0.0607 -0.0572 -1.3592
C 0.5733 0.8613 0.8586
C -1.1663 -0.5860 -0.8317
H 3.0962 0.7817 -0.2756
H 0.9957 1.7418 -1.0122
H 0.1528 -0.2213 -2.4099
N -3.2684 1.1370 -0.1673
O -3.5692 0.0828 1.8110
H 2.6008 0.1471 -1.8406
C -0.5284 0.3339 1.3964
H 1.7432 -1.9227 -0.6513
H -2.6471 1.3432 -0.9267
H -0.7422 0.4687 2.4492
H -1.7029 -1.4103 1.0644
H -1.8350 -1.1616 -1.4605
C -2.9030 0.2752 0.8138
C 2.3664 0.1397 -0.7726
C -1.5564 -0.4288 0.6067
C 2.5338 -1.2797 -0.2517

Vibrational wavenumbers, cm⁻¹: 34, 43, 61, 113, 134, 191, 261, 274, 300, 356, 392, 407, 445, 448, 530, 555, 579, 589, 663, 718, 738, 778, 825, 884, 910, 922, 932, 982, 990, 1010, 1015, 1059, 1071, 1102, 1118, 1131, 1186, 1195, 1220, 1239, 1269, 1302, 1348, 1368, 1379, 1383, 1402, 1415, 1435, 1445, 1477, 1514, 1619, 1679, 1724, 1768, 2989, 3015, 3030, 3044, 3083, 3102, 3146, 3157, 3170, 3181, 3598, 3737, 3814
Zero-point energy: 556 kJ/mol
Entropy at 298.15 K (vibrations below 60 cm^-1 counted as 60): 452.1 J/(mol K)
Rotational constants (GHz): 2.037, 0.538, 0.490

NC(=O)[C@H]1C=C[C@H](CCl)C=C1, C8H10ClNO

21
NC(=O)[C@H]1C=C[C@H](CCl)C=C1 C8H10ClNO
Cl -0.4414 -2.9829 2.7884
H -0.7775 2.4312 0.0628
H -1.4563 0.7885 -1.7270
C -0.5358 1.3765 0.0949
H 2.0102 0.1533 -1.6195
O 0.1433 2.4459 -2.7131
H 0.3312 -2.4370 0.1023
C 0.4844 1.4372 -2.1284
H -0.1523 -1.3762 -1.9951
C -0.2637 0.7843 1.2569
C 0.1073 -1.3779 0.0786
C -0.4910 0.6680 -1.2291
H -1.9075 -1.3800 1.8941
H -0.2981 1.3679 2.1695
H 1.0626 -0.7608 1.8758
H 2.4428 1.4666 -2.6684
C -0.9239 -1.3181 2.3517
C 0.0802 -0.6698 1.3993
C -0.1658 -0.7873 -1.0859
H -0.9896 -0.7617 3.2826
N 1.7410 0.9324 -2.1906

Vibrational wavenumbers, cm⁻¹: 30, 46, 93, 123, 159, 215, 273, 317, 338, 398, 449, 475, 564, 576, 588, 636, 716, 740, 772, 787, 822, 908, 931, 950, 999, 1004, 1013, 1039, 1086, 1100, 1122, 1184, 1190, 1222, 1265, 1275, 1338, 1349, 1369, 1378, 1410, 1447, 1488, 1620, 1683, 1728, 1768, 3010, 3046, 3086, 3151, 3156, 3160, 3182, 3185, 3600, 3738
Zero-point energy: 444 kJ/mol
Entropy at 298.15 K (vibrations below 60 cm^-1 counted as 60): 432.1 J/(mol K)
Rotational constants (GHz): 2.851, 0.426, 0.398